## Proton affinities, computed (gas phase, 298.15 K, from a machine-learned potential, ±0.5 kcal/mol)

### CCCC=CC(=O)CCO

| ion formed | atom | proton affinity (kcal/mol) |
| --- | --- | --- |
| CCCC=CC(=[OH+])CCO | O | 215.2 |

### NC(=O)c1cn[nH]c1C#Cc1cccc(F)c1

| ion formed | atom | proton affinity (kcal/mol) |
| --- | --- | --- |
| NC(=[OH+])c1cn[nH]c1C#Cc1cccc(F)c1 | O | 218.2 |
| NC(=O)c1c[nH+][nH]c1C#Cc1cccc(F)c1 | N | 212.5 |

### CC(=O)c1csc(C(=O)O)n1

| ion formed | atom | proton affinity (kcal/mol) |
| --- | --- | --- |
| CC(=O)c1csc(C(=O)O)[nH+]1 | N | 211.4 |
| CC(=O)c1csc(C(O)=[OH+])n1 | O | 193.9 |
| CC(=O)c1csc(C(=O)[OH2+])n1 | O | 173.8 |

### N#CCCC(N)(C#N)C=O

| ion formed | atom | proton affinity (kcal/mol) |
| --- | --- | --- |
| N#CCCC([NH3+])(C#N)C=O | N | 203.5 |
| N#CC(N)(C=O)CCC#[NH+] | N | 189.5 |
| N#CCCC(N)(C#[NH+])C=O | N | 187.8 |

### NC(=O)c1ccccc1C(F)F

| ion formed | atom | proton affinity (kcal/mol) |
| --- | --- | --- |
| NC(=[OH+])c1ccccc1C(F)F | O | 213.2 |

### COC(=O)c1cccc(F)c1

| ion formed | atom | proton affinity (kcal/mol) |
| --- | --- | --- |
| COC(=[OH+])c1cccc(F)c1 | O | 198.6 |
| C[OH+]C(=O)c1cccc(F)c1 | O | 178.0 |